Vibrations of CN[C@H]1CCC[C@H]2CC[C@@H](C(C)(C)C)[C@H]2CC1, C16H31N (computed, gas phase, harmonic)

Harmonic vibrations (cm^-1): 42, 61, 78, 115, 133, 137, 162, 188, 208, 217, 234, 244, 259, 281, 288, 291, 298, 308, 315, 329, 350, 383, 398, 432, 462, 483, 530, 573, 613, 637, 662, 722, 774, 804, 813, 822, 846, 852, 874, 904, 918, 941, 950, 958, 972, 991, 995, 1002, 1014, 1033, 1038, 1052, 1061, 1071, 1086, 1096, 1126, 1130, 1142, 1160, 1164, 1176, 1188, 1213, 1227, 1240, 1250, 1257, 1259, 1263, 1288, 1293, 1301, 1309, 1317, 1341, 1347, 1358, 1361, 1370, 1376, 1390, 1394, 1398, 1400, 1401, 1405, 1408, 1422, 1433, 1460, 1477, 1484, 1490, 1491, 1494, 1496, 1497, 1498, 1507, 1509, 1511, 1512, 1520, 1524, 1528, 1530, 2912, 2962, 2973, 3002, 3010, 3020, 3021, 3024, 3028, 3035, 3037, 3043, 3049, 3051, 3058, 3062, 3066, 3076, 3077, 3086, 3092, 3095, 3097, 3101, 3105, 3107, 3109, 3114, 3123, 3138, 3521
Zero-point energy: 1185.1 kJ/mol
Entropy at 298.15 K (vibrations below 60 cm^-1 counted as 60): 557.3 J/(mol K)
Rotational constants (GHz): 0.698, 0.318, 0.259